Electron affinities of radicals (calculated, isolated molecules, 298.15 K, from a machine-learned potential, ±0.02 eV)

| radical | anion | electron affinity (eV) |
| --- | --- | --- |
| C=CCSC=C[CH]C#N | C=CCSC=C[CH-]C#N | 1.936 |
| C=CCSC=CCC[O] | C=CCSC=CCC[O-] | 2.263 |